Tautomers (calculated, isolated molecules, 298.15 K, ±0.5 kcal/mol):

tautomer A: tautomer B | ΔH (A to B) (kcal/mol) | ΔG (A to B) (kcal/mol)
CSCOC(O)=C=[N+]([O-])O: CSCOC(=O)C[N+](=O)[O-] | -58.6 | -58.5
CSCOC(=O)C=[N+]([O-])O: CSCOC(=O)C[N+](=O)[O-] | -6.0 | -6.9
CSCOC(O)=C[N+](=O)[O-]: CSCOC(=O)C[N+](=O)[O-] | -9.8 | -10.9
CSCOC(O)=Cc1ccccc1: CSCOC(=O)Cc1ccccc1 | -23.2 | -23.1
C[Si](C)(C)C=C(O)OCB(O)O: C[Si](C)(C)CC(=O)OCB(O)O | -24.5 | -23.7
C[Si](C)(C)C=C(O)OCCN: C[Si](C)(C)CC(=O)OCCN | -23.8 | -23.8
C[Si](C)(C)COC(O)=CCC#N: C[Si](C)(C)COC(=O)CCC#N | -24.6 | -23.9
C[Si](C)(C)COC(=O)C=C1C=CNC=C1: C[Si](C)(C)COC(=O)Cc1ccncc1 | -12.9 | -13.0
C[Si](C)(C)COC(O)=Cc1ccncc1: C[Si](C)(C)COC(=O)Cc1ccncc1 | -21.4 | -20.9